# Calculated enthalpies of homolysis (isolated molecules, 298.15 K, machine-learned potential, ±0.02 eV)

## CS(=O)(=O)C(CCO)c1ccccc1

bond: radicals formed; enthalpy of homolysis (eV)
- C-S: methyl radical, [CH3] + O=[S](=O)C(CCO)c1ccccc1; 3.130
- C-S: C[S](=O)=O + OCC[CH]c1ccccc1; 2.685
- C-C: CS(=O)(=O)[CH]c1ccccc1 + [CH2]CO; 3.587
- C-C: [CH2]C(c1ccccc1)S(C)(=O)=O + [CH2]O; 3.820
- C-O: [CH2]CC(c1ccccc1)S(C)(=O)=O + hydroxyl radical, [OH]; 4.133
- C-C: CS(=O)(=O)[CH]CCO + phenyl radical, [c]1ccccc1; 4.429
- C-H: [CH2]S(=O)(=O)C(CCO)c1ccccc1 + hydrogen atom, [H]; 4.542
- C-H: CS(=O)(=O)[C](CCO)c1ccccc1 + hydrogen atom, [H]; 3.990
- C-H: CS(=O)(=O)C([CH]CO)c1ccccc1 + hydrogen atom, [H]; 4.255
- C-H: CS(=O)(=O)C(C[CH]O)c1ccccc1 + hydrogen atom, [H]; 4.143
- O-H: CS(=O)(=O)C(CC[O])c1ccccc1 + hydrogen atom, [H]; 4.573
- C-H: CS(=O)(=O)C(CCO)c1[c]cccc1 + hydrogen atom, [H]; 4.906
- C-H: CS(=O)(=O)C(CCO)c1c[c]ccc1 + hydrogen atom, [H]; 4.851
- C-H: CS(=O)(=O)C(CCO)c1cc[c]cc1 + hydrogen atom, [H]; 4.900

## C=CCC(C)N

- C-C: vinyl radical, [CH]=C + [CH2]C(C)N; 4.395
- C-C: allyl radical, [CH2]C=C + C[CH]N; 2.971
- C-C: C=CC[CH]N + methyl radical, [CH3]; 3.587
- C-N: C=CC[CH]C + amino radical, [NH2]; 3.763
- C-H: [CH]=CCC(C)N + hydrogen atom, [H]; 4.817
- C-H: C=[C]CC(C)N + hydrogen atom, [H]; 4.665
- C-H: C=C[CH]C(C)N + hydrogen atom, [H]; 3.810
- C-H: C=CC[C](C)N + hydrogen atom, [H]; 3.929
- C-H: [CH2]C(N)CC=C + hydrogen atom, [H]; 4.453
- N-H: C=CCC(C)[NH] + hydrogen atom, [H]; 4.376

## C=Cc1cccc2cc(C(=O)OC)[nH]c12

- C-C: vinyl radical, [CH]=C + COC(=O)c1cc2ccc[c]c2[nH]1; 5.086
- C-C: C=Cc1cccc2c[c][nH]c12 + CO[C]=O; 5.053
- C-O: C=Cc1cccc2cc([C]=O)[nH]c12 + methoxy radical, C[O]; 4.389
- C-O: C=Cc1cccc2cc(C([O])=O)[nH]c12 + methyl radical, [CH3]; 3.887
- C-H: [CH]=Cc1cccc2cc(C(=O)OC)[nH]c12 + hydrogen atom, [H]; 4.718
- C-H: C=[C]c1cccc2cc(C(=O)OC)[nH]c12 + hydrogen atom, [H]; 4.386
- C-H: C=Cc1[c]ccc2cc(C(=O)OC)[nH]c12 + hydrogen atom, [H]; 4.907
- C-H: C=Cc1c[c]cc2cc(C(=O)OC)[nH]c12 + hydrogen atom, [H]; 4.910
- C-H: C=Cc1cc[c]c2cc(C(=O)OC)[nH]c12 + hydrogen atom, [H]; 4.924
- C-H: C=Cc1cccc2[c]c(C(=O)OC)[nH]c12 + hydrogen atom, [H]; 5.232
- C-H: [CH2]OC(=O)c1cc2cccc(C=C)c2[nH]1 + hydrogen atom, [H]; 4.302
- N-H: C=Cc1cccc2c1[N]C(C(=O)OC)=C2 + hydrogen atom, [H]; 4.133

## CC1CCN(C(C)(C)C)C(=O)C1

- C-C: methyl radical, [CH3] + CC(C)(C)N1CC[CH]CC1=O; 3.830
- C-N: CC1CC[N]C(=O)C1 + tert-butyl radical, C[C](C)C; 3.719
- C-C: C[C](C)N1CCC(C)CC1=O + methyl radical, [CH3]; 3.553
- C-H: [CH2]C1CCN(C(C)(C)C)C(=O)C1 + hydrogen atom, [H]; 4.430
- C-H: C[C]1CCN(C(C)(C)C)C(=O)C1 + hydrogen atom, [H]; 4.197
- C-H: CC1[CH]CN(C(C)(C)C)C(=O)C1 + hydrogen atom, [H]; 4.318
- C-H: CC1C[CH]N(C(C)(C)C)C(=O)C1 + hydrogen atom, [H]; 3.919
- C-H: [CH2]C(C)(C)N1CCC(C)CC1=O + hydrogen atom, [H]; 4.430
- C-H: CC1[CH]C(=O)N(C(C)(C)C)CC1 + hydrogen atom, [H]; 4.061

## COC(C)=NCCCO

- C-O: methyl radical, [CH3] + CC([O])=NCCCO; 3.171
- C-O: methoxy radical, C[O] + C[C]=NCCCO; 4.224
- C-C: CO[C]=NCCCO + methyl radical, [CH3]; 4.175
- C-N: COC(C)=[N] + [CH2]CCO; 3.616
- C-C: [CH2]N=C(C)OC + [CH2]CO; 3.556
- C-C: [CH2]CN=C(C)OC + [CH2]O; 3.917
- C-O: [CH2]CCN=C(C)OC + hydroxyl radical, [OH]; 4.215
- C-H: [CH2]OC(C)=NCCCO + hydrogen atom, [H]; 4.329
- C-H: [CH2]C(=NCCCO)OC + hydrogen atom, [H]; 4.158
- C-H: COC(C)=N[CH]CCO + hydrogen atom, [H]; 3.807
- C-H: COC(C)=NC[CH]CO + hydrogen atom, [H]; 4.376
- C-H: COC(C)=NCC[CH]O + hydrogen atom, [H]; 4.038
- O-H: COC(C)=NCCC[O] + hydrogen atom, [H]; 4.633

## CSc1cncc(N)c1

- C-S: methyl radical, [CH3] + Nc1cncc([S])c1; 2.912
- C-S: C[S] + Nc1c[c]cnc1; 3.738
- C-N: CSc1c[c]cnc1 + amino radical, [NH2]; 4.520
- C-H: [CH2]Sc1cncc(N)c1 + hydrogen atom, [H]; 4.086
- C-H: CSc1[c]ncc(N)c1 + hydrogen atom, [H]; 4.649
- C-H: CSc1cn[c]c(N)c1 + hydrogen atom, [H]; 4.630
- N-H: CSc1cncc([NH])c1 + hydrogen atom, [H]; 3.937
- C-H: CSc1[c]c(N)cnc1 + hydrogen atom, [H]; 4.876